Computed bond strengths (isolated molecules, 298.15 K, machine-learned potential, ±2 kJ/mol):

COC(=O)C(CO)CO

bond: radicals formed | bond dissociation enthalpy (kJ/mol)
C-O: [CH3] (methyl radical) + [O]C(=O)C(CO)CO | 379
C-O: C[O] (methoxy radical) + O=[C]C(CO)CO | 428
C-C: CO[C]=O + OC[CH]CO | 405
C-C: COC(=O)[CH]CO + [CH2]O | 352
C-O: [CH2]C(CO)C(=O)OC + [OH] (hydroxyl radical) | 405
C-H: [CH2]OC(=O)C(CO)CO + [H] (hydrogen atom) | 419
C-H: COC(=O)[C](CO)CO + [H] (hydrogen atom) | 407
C-H: COC(=O)C([CH]O)CO + [H] (hydrogen atom) | 393
O-H: COC(=O)C(C[O])CO + [H] (hydrogen atom) | 451

N#Cn1nnc(Cl)n1

C-N: [C]#N + ClC1=N[N]N=N1 | 434
C-Cl: N#Cn1n[c]nn1 + [Cl] (chlorine atom) | 423